**Vibrations of C=CO[C@@H](/C=C/OC(F)(F)F)C1CC1, C9H11F3O2 (calculated, gas phase, harmonic)**

Vibrational wavenumbers, cm⁻¹: 6, 46, 61, 72, 76, 105, 155, 172, 189, 251, 265, 294, 350, 408, 446, 449, 482, 583, 606, 625, 685, 706, 727, 782, 815, 838, 839, 892, 904, 915, 939, 950, 984, 990, 1017, 1055, 1079, 1104, 1136, 1166, 1201, 1207, 1211, 1222, 1238, 1254, 1302, 1319, 1325, 1352, 1359, 1375, 1433, 1449, 1476, 1520, 1678, 1747, 3004, 3144, 3150, 3178, 3179, 3186, 3205, 3232, 3232, 3246, 3274
Zero-point energy: 5.199 eV
Entropy at 298.15 K (vibrations below 60 cm^-1 counted as 60): 503.0 J/(mol K)
Rotational constants (GHz): 1.173, 0.325, 0.281